Conformers, calculated (isolated molecules, atoms numbered as in the SMILES, hydrogens last, from a machine-learned potential, ±0.004 eV)

N[C@@H]1C[C@@H]2CCOCC[C@]23CC[C@@H]3[C@H]1C=O:

conformer: shape | relative energy (eV)
- 1: H17-N1-C2-C3 -53°; C13-C14-C15-O16 120°; hydrogen bond N1-H···O16 2.29 Å | 0.000
- 2: H17-N1-C2-C3 61°; C13-C14-C15-O16 123° | 0.053
- 3: H17-N1-C2-C3 -64°; C13-C14-C15-O16 6° | 0.085
- 4: H17-N1-C2-C3 53°; C13-C14-C15-O16 8° | 0.124
- 5: H17-N1-C2-C3 -170°; C13-C14-C15-O16 -3° | 0.148

N[C@@H]1C[C@H]2CCOCC[C@@]23CC[C@@H]3[C@@H]1C=O:

- 1: H17-N1-C2-C3 -53°; C13-C14-C15-O16 179°; hydrogen bond N1-H···O16 2.28 Å | 0.000
- 2: H17-N1-C2-C3 -174°; C13-C14-C15-O16 -172°; hydrogen bond N1-H···O16 2.18 Å | 0.012
- 3: H17-N1-C2-C3 55°; C13-C14-C15-O16 -2° | 0.017
- 4: H17-N1-C2-C3 -61°; C13-C14-C15-O16 -3° | 0.065